Geometry (computed, isolated molecules, Å, at the energy minimum)

32
C9H20OSSi
C 0.065 -1.760 -2.678
H -1.237 -0.457 1.203
H -1.735 3.191 3.382
H 1.253 1.391 4.086
C 0.546 -2.860 -3.613
H 0.685 2.430 -0.003
H -1.411 3.787 1.755
H -0.285 0.587 4.396
H -1.205 -1.544 -0.928
O 0.015 0.979 -1.634
C 1.076 1.894 0.864
S 1.769 0.351 0.231
H -0.517 -1.034 -3.250
C -0.818 -2.330 -1.576
H 1.156 -2.458 -4.422
H -0.184 3.941 3.013
H -1.978 0.966 0.468
C -1.613 0.547 1.407
Si -0.279 1.617 2.145
C 0.859 0.191 -1.278
H 1.905 -0.649 -2.894
H -0.255 -3.035 -0.960
H 1.868 -1.691 -1.475
C 1.264 -1.019 -2.089
H -0.298 -3.388 -4.057
H -2.456 0.454 2.094
H -1.669 -2.861 -2.001
H 0.914 -0.180 3.357
C 0.472 0.777 3.634
C -0.963 3.289 2.617
H 1.148 -3.591 -3.070
H 1.909 2.467 1.276

Structure: CC(C)CC(=O)SC[Si](C)(C)C

27
C9H16OS
H -1.765 0.841 1.495
H -1.950 3.164 2.355
H -0.368 2.919 1.614
C -1.201 1.334 -0.495
H -3.991 1.979 1.418
C 3.366 -2.944 -0.872
C 1.725 -1.435 0.454
C 0.398 -0.761 0.189
C 1.960 -2.533 -0.553
H 2.202 -2.709 -2.756
C 2.555 -2.180 -1.885
S 0.546 0.946 -0.260
H -1.628 3.799 0.742
H 4.165 -2.417 -0.371
H -1.644 0.468 -0.985
H -1.231 2.181 -1.182
H 2.810 -1.143 -2.054
O -0.659 -1.342 0.255
C -3.437 1.741 0.511
H -3.812 0.795 0.120
H 3.559 -3.988 -1.061
C -1.439 2.960 1.415
C -1.942 1.663 0.798
H -3.647 2.521 -0.224
H 1.210 -3.311 -0.547
H 2.535 -0.705 0.412
H 1.685 -1.844 1.466

Structure: CC(C)CSC(=O)CC1CC1

30
C10H18OS
H -0.061 -0.457 1.920
C -2.151 0.728 -0.329
H 2.034 -2.114 -0.842
H -3.556 1.248 2.570
C 2.485 0.576 -0.335
O -0.329 2.011 -1.206
H -1.615 0.204 3.771
H 2.924 -2.201 -2.365
H -1.361 1.617 1.458
C -1.866 0.696 1.164
H 1.677 0.182 0.284
C -2.063 -0.414 2.994
H 3.416 0.462 0.220
H 3.767 -1.793 -0.868
C -3.041 0.402 2.121
H -3.773 -0.249 1.640
C 2.560 -0.180 -1.654
H -2.428 -1.336 3.440
C -0.872 0.937 -1.102
H -1.351 -1.426 1.186
S -0.225 -0.568 -1.785
H -2.817 1.559 -0.567
H -2.628 -0.206 -0.633
H 2.298 1.637 -0.492
C 1.316 0.034 -2.516
H 1.153 1.093 -2.712
C 2.838 -1.659 -1.423
H 1.416 -0.491 -3.465
C -1.135 -0.527 1.765
H 3.388 0.236 -2.238

Structure: CC(C)CSC(=O)CC1CCC1

25
C7H15NOS
H 1.102 3.791 0.390
C -0.246 -1.368 0.266
H -1.829 3.334 -0.400
H 1.135 -3.724 0.579
C 0.769 -3.561 -0.439
H -1.819 1.656 1.521
H -1.274 -3.216 0.186
H 1.194 2.655 1.739
C -0.179 2.059 0.165
H -0.873 -2.542 -1.390
C -1.072 2.711 -0.881
C -0.489 -2.713 -0.383
H -0.340 0.748 1.882
O 0.807 -1.043 0.765
H -0.211 3.711 1.563
S -1.669 -0.311 0.244
H -0.487 3.348 -1.544
C -0.970 1.130 1.080
N 1.755 -2.940 -1.319
H 2.508 -3.587 -1.509
C 0.521 3.114 1.015
H 0.581 1.457 -0.338
H -1.582 1.966 -1.490
H 0.506 -4.533 -0.854
H 2.162 -2.143 -0.848

Structure: CC(C)CSC(=O)CCN

24
C7H14O2S
H 2.725 -0.305 -2.263
C 2.509 0.309 -1.387
H 0.047 0.525 1.740
H 2.502 2.394 -0.855
H -0.934 -1.729 2.161
C 1.065 0.075 -1.008
H -3.273 -0.993 2.589
H -3.456 -0.574 0.886
C -1.030 0.380 1.812
H -3.229 -2.260 1.361
H -1.335 0.620 2.830
H -1.509 1.086 1.133
S 0.796 -1.469 -0.192
C -1.426 -1.047 1.462
O 0.179 0.865 -1.256
H 3.154 -0.039 -0.578
H 1.164 2.103 -2.688
H 3.839 1.909 -1.899
H -1.388 -0.722 -0.683
C 2.776 1.771 -1.711
H -1.349 -2.428 -0.204
C -2.934 -1.234 1.582
C -0.994 -1.429 0.048
O 2.103 2.190 -2.878

Structure: CC(C)CSC(=O)CCO

21
C6H12O2S
C 0.781 -0.153 0.915
C 0.943 0.630 -1.676
H -1.440 1.431 1.406
H 1.370 -0.936 0.440
H -1.101 -0.647 0.054
H 1.881 2.276 -2.671
H 0.971 0.025 -3.856
H -0.271 -1.927 2.698
O 1.114 0.961 -4.046
C -1.473 0.443 1.865
C 1.018 1.624 -2.818
H 0.119 2.246 -2.774
C -0.734 -1.951 1.710
H -0.214 -2.694 1.108
S 1.024 1.344 -0.070
H -1.767 -2.274 1.835
H 1.216 0.068 1.891
O 0.827 -0.556 -1.890
H -1.070 0.524 2.876
H -2.517 0.142 1.944
C -0.678 -0.574 1.059

Structure: CC(C)CSC(=O)CO